Electron affinities of radicals (calculated, isolated molecules, 298.15 K, ±1.9 kJ/mol):

radical          anion             electron affinity (kJ/mol)
CSc1csc([NH])n1  CSc1csc([NH-])n1  207